## Tautomeric equilibria (calculated, gas phase, 298.15 K, ±0.5 kcal/mol)

{"tautomer_a": "O=[N+]([O-])c1cc(C2CC2)n[nH]1", "tautomer_b": "O=[N+]([O-])c1cc(C2CC2)[nH]n1", "delta_h_a_to_b_kcal_per_mol": 0.6, "delta_g_a_to_b_kcal_per_mol": 0.3, "b_at_equilibrium": 37}
{"tautomer_a": "O=[N+]([O-])c1cc(C2CC2)n[nH]1", "tautomer_b": "[O-][N+](O)=C1C=C(C2CC2)N=N1", "delta_h_a_to_b_kcal_per_mol": 24.9, "delta_g_a_to_b_kcal_per_mol": 25.0, "b_at_equilibrium": "<1"}
{"tautomer_a": "O=[N+]([O-])c1cc(C2CC2)n[nH]1", "tautomer_b": "O=[N+]([O-])C1C=C(C2CC2)N=N1", "delta_h_a_to_b_kcal_per_mol": 29.6, "delta_g_a_to_b_kcal_per_mol": 28.9, "b_at_equilibrium": "<1"}
{"tautomer_a": "O=[N+]([O-])c1cc(CO)n[nH]1", "tautomer_b": "[O-][N+](O)=C1C=C(CO)N=N1", "delta_h_a_to_b_kcal_per_mol": 24.4, "delta_g_a_to_b_kcal_per_mol": 24.6, "b_at_equilibrium": "<1"}
{"tautomer_a": "O=[N+]([O-])c1cc(CO)n[nH]1", "tautomer_b": "O=[N+]([O-])C1C=C(CO)N=N1", "delta_h_a_to_b_kcal_per_mol": 29.2, "delta_g_a_to_b_kcal_per_mol": 28.6, "b_at_equilibrium": "<1"}
{"tautomer_a": "O=[N+]([O-])c1cc(CO)n[nH]1", "tautomer_b": "O=[N+]([O-])c1cc(CO)[nH]n1", "delta_h_a_to_b_kcal_per_mol": -0.5, "delta_g_a_to_b_kcal_per_mol": -0.6, "b_at_equilibrium": 74}
{"tautomer_a": "O=[N+]([O-])c1cc(Cc2ccccc2)[nH]n1", "tautomer_b": "O=[N+]([O-])c1cc(Cc2ccccc2)n[nH]1", "delta_h_a_to_b_kcal_per_mol": 0.5, "delta_g_a_to_b_kcal_per_mol": 0.7, "b_at_equilibrium": 24}
{"tautomer_a": "O=[N+]([O-])c1cc(Cc2ccccc2)[nH]n1", "tautomer_b": "O=[N+]([O-])C1C=C(Cc2ccccc2)N=N1", "delta_h_a_to_b_kcal_per_mol": 29.0, "delta_g_a_to_b_kcal_per_mol": 28.6, "b_at_equilibrium": "<1"}
{"tautomer_a": "O=[N+]([O-])c1cc(Cc2ccccc2)[nH]n1", "tautomer_b": "[O-][N+](O)=C1C=C(Cc2ccccc2)N=N1", "delta_h_a_to_b_kcal_per_mol": 24.7, "delta_g_a_to_b_kcal_per_mol": 25.0, "b_at_equilibrium": "<1"}
{"tautomer_a": "O=[N+]([O-])c1cc(Cc2ccccc2)n[nH]1", "tautomer_b": "O=[N+]([O-])C1C=C(Cc2ccccc2)N=N1", "delta_h_a_to_b_kcal_per_mol": 28.5, "delta_g_a_to_b_kcal_per_mol": 27.9, "b_at_equilibrium": "<1"}
{"tautomer_a": "O=[N+]([O-])c1cc(Cc2ccccc2)n[nH]1", "tautomer_b": "O=[N+]([O-])c1cc(Cc2ccccc2)[nH]n1", "delta_h_a_to_b_kcal_per_mol": -0.5, "delta_g_a_to_b_kcal_per_mol": -0.7, "b_at_equilibrium": 76}
{"tautomer_a": "O=[N+]([O-])c1cc(Cc2ccccc2)n[nH]1", "tautomer_b": "[O-][N+](O)=C1C=C(Cc2ccccc2)N=N1", "delta_h_a_to_b_kcal_per_mol": 24.2, "delta_g_a_to_b_kcal_per_mol": 24.3, "b_at_equilibrium": "<1"}
{"tautomer_a": "O=[N+]([O-])c1cc(Cl)n[nH]1", "tautomer_b": "O=[N+]([O-])C1C=C(Cl)N=N1", "delta_h_a_to_b_kcal_per_mol": 30.2, "delta_g_a_to_b_kcal_per_mol": 29.6, "b_at_equilibrium": "<1"}
{"tautomer_a": "O=[N+]([O-])c1cc(Cl)n[nH]1", "tautomer_b": "[O-][N+](O)=C1C=C(Cl)N=N1", "delta_h_a_to_b_kcal_per_mol": 24.2, "delta_g_a_to_b_kcal_per_mol": 24.4, "b_at_equilibrium": "<1"}
{"tautomer_a": "O=[N+]([O-])c1cc(Cl)n[nH]1", "tautomer_b": "O=[N+]([O-])c1cc(Cl)[nH]n1", "delta_h_a_to_b_kcal_per_mol": 1.0, "delta_g_a_to_b_kcal_per_mol": 0.8, "b_at_equilibrium": 20}
{"tautomer_a": "O=[N+]([O-])c1cc([N+](=O)[O-])[nH]n1", "tautomer_b": "O=[N+]([O-])C1=CC(=[N+]([O-])O)N=N1", "delta_h_a_to_b_kcal_per_mol": 24.9, "delta_g_a_to_b_kcal_per_mol": 25.1, "b_at_equilibrium": "<1"}
{"tautomer_a": "O=[N+]([O-])c1cc([N+](=O)[O-])[nH]n1", "tautomer_b": "O=[N+]([O-])C1=CC([N+](=O)[O-])N=N1", "delta_h_a_to_b_kcal_per_mol": 33.9, "delta_g_a_to_b_kcal_per_mol": 33.3, "b_at_equilibrium": "<1"}
{"tautomer_a": "OCc1cc(Br)[nH]n1", "tautomer_b": "OCc1cc(Br)n[nH]1", "delta_h_a_to_b_kcal_per_mol": -0.7, "delta_g_a_to_b_kcal_per_mol": -0.6, "b_at_equilibrium": 74}
{"tautomer_a": "OCc1cc(Br)n[nH]1", "tautomer_b": "OCc1cc(Br)[nH]n1", "delta_h_a_to_b_kcal_per_mol": 0.7, "delta_g_a_to_b_kcal_per_mol": 0.6, "b_at_equilibrium": 26}
{"tautomer_a": "OCc1cc(Cc2ccccc2)n[nH]1", "tautomer_b": "OCc1cc(Cc2ccccc2)[nH]n1", "delta_h_a_to_b_kcal_per_mol": -0.6, "delta_g_a_to_b_kcal_per_mol": -0.6, "b_at_equilibrium": 73}
{"tautomer_a": "OCc1cc(Cl)[nH]n1", "tautomer_b": "OCc1cc(Cl)n[nH]1", "delta_h_a_to_b_kcal_per_mol": -1.0, "delta_g_a_to_b_kcal_per_mol": -0.9, "b_at_equilibrium": 81}
{"tautomer_a": "OCc1cc(F)[nH]n1", "tautomer_b": "OCc1cc(F)n[nH]1", "delta_h_a_to_b_kcal_per_mol": -3.1, "delta_g_a_to_b_kcal_per_mol": -2.9, "b_at_equilibrium": ">99"}
{"tautomer_a": "OCc1cc(S)[nH]n1", "tautomer_b": "OCc1cc(=S)[nH][nH]1", "delta_h_a_to_b_kcal_per_mol": 11.3, "delta_g_a_to_b_kcal_per_mol": 12.0, "b_at_equilibrium": "<1"}
{"tautomer_a": "OCc1cc(S)[nH]n1", "tautomer_b": "OCC1=NNC(=S)C1", "delta_h_a_to_b_kcal_per_mol": 7.4, "delta_g_a_to_b_kcal_per_mol": 7.7, "b_at_equilibrium": "<1"}
{"tautomer_a": "OCc1cc(S)[nH]n1", "tautomer_b": "OCc1cc(S)n[nH]1", "delta_h_a_to_b_kcal_per_mol": 0.3, "delta_g_a_to_b_kcal_per_mol": 0.3, "b_at_equilibrium": 39}
{"tautomer_a": "OCc1cc(S)[nH]n1", "tautomer_b": "OCC1=NN=C(S)C1", "delta_h_a_to_b_kcal_per_mol": 16.6, "delta_g_a_to_b_kcal_per_mol": 16.6, "b_at_equilibrium": "<1"}